Isomers (computed, isolated molecules, 298.15 K)

C9H13F3O2 (±0.6 kcal/mol):

isomer: relative enthalpy (kcal/mol)
C[C@H](CC1CC1)OC(=O)CC(F)(F)F: 31.1
CC(=O)O[C@@H]1CC[C@@H](C(F)(F)F)CC1: 0.0

C8H16O2S2 (±0.5 kcal/mol):

CS(=O)(=O)[C@H]1CCCCCCS1: 22.3
COC(=O)CSSCC(C)(C)C: 3.4
CC(=O)OCSSCC(C)(C)C: 0.0

C14H14O (±0.2 kcal/mol):

CC(=O)[C@@H]1C=C[C@@H](c2ccccc2)C=C1: 0.0
CC(=O)[C@@H]1C=C[C@H](c2ccccc2)C=C1: 0.0

C9H8N6O2 (±0.3 kcal/mol):

CC(=O)Nc1nc(/C=N/c2cncnc2)no1: 0.1
CC(=O)Nc1nc(/C=N\c2cncnc2)no1: 0.0

C5H6N2O (±0.4 kcal/mol):

C#C[C@](N)(C#N)CO: 46.7
C=NC(=O)CCC#N: 9.6
CC(=O)c1ccn[nH]1: 0.0

C7H10O2 (±0.19 kcal/mol):

CC(=O)C/C=C(/C)C=O: 2.6
CC(=O)C/C=C(\C)C=O: 0.0